# Conformers (calculated, gas phase, atoms numbered as in the SMILES, hydrogens last, ±0.4 kJ/mol)

## C/N=C(/N)Cc1ccc([N+](=O)[O-])cc1

conformer: shape, energy above the lowest (kJ/mol)
1: N2-C3-N4-H18 -149°; N2-C3-C5-C6 -71°; C3-C5-C6-C7 -36°; C8-C9-N10-O11 -179°, 0.00
2: N2-C3-N4-H18 15°; N2-C3-C5-C6 -101°; C3-C5-C6-C7 -148°; C8-C9-N10-O11 0°, 0.95
3: N2-C3-N4-H18 150°; N2-C3-C5-C6 -158°; C3-C5-C6-C7 80°; C8-C9-N10-O11 178°, 1.44
4: N2-C3-N4-H18 15°; N2-C3-C5-C6 -123°; C3-C5-C6-C7 -116°; C8-C9-N10-O11 -179°, 1.52

## C/N=C(\N)Cc1ccc([N+](=O)[O-])cc1

1: N2-C3-N4-H18 159°; N2-C3-C5-C6 -115°; C3-C5-C6-C7 66°; C8-C9-N10-O11 180°, 0.00
2: N2-C3-N4-H18 -166°; N2-C3-C5-C6 -105°; C3-C5-C6-C7 -123°; C8-C9-N10-O11 0°, 2.43
3: N2-C3-N4-H18 17°; N2-C3-C5-C6 85°; C3-C5-C6-C7 -123°; C8-C9-N10-O11 0°, 8.65

## CC(=O)Oc1cccc(C(F)(F)F)c1

1: C1-C2-O4-C5 -179°; C2-O4-C5-C6 -120°; C8-C9-C10-F11 -156°, 0.00
2: C1-C2-O4-C5 -2°; C2-O4-C5-C6 -90°; C8-C9-C10-F11 149°, 18.02

## C=C/C=C/OCC(=C)SC

1: C1-C2-C3-C4 179°; C3-C4-O5-C6 2°; C4-O5-C6-C7 73°; O5-C6-C7-C8 -136°; C6-C7-S9-C10 39°, 0.00
2: C1-C2-C3-C4 -179°; C3-C4-O5-C6 0°; C4-O5-C6-C7 178°; O5-C6-C7-C8 105°; C6-C7-S9-C10 39°, 1.15
3: C1-C2-C3-C4 -180°; C3-C4-O5-C6 7°; C4-O5-C6-C7 -81°; O5-C6-C7-C8 -5°; C6-C7-S9-C10 49°, 1.33
4: C1-C2-C3-C4 180°; C3-C4-O5-C6 -175°; C4-O5-C6-C7 79°; O5-C6-C7-C8 3°; C6-C7-S9-C10 -51°, 4.72